Calculated positions (Å) and forces (eV/Å, ±0.009), distorted molecules. Atoms in the order of the SMILES, hydrogens last

COC=[N+]=[N-]

Energy above the relaxed shape: 2.404 eV

atom,x (Å),y (Å),z (Å),Fx (eV/Å),Fy (eV/Å),Fz (eV/Å)
C1,0.362,-0.453,1.174,4.372,12.038,0.367
O2,0.893,0.002,-0.190,2.393,-4.222,5.197
C3,-0.003,-0.284,-1.101,-1.082,1.157,-1.602
N4,-0.385,0.894,-1.455,-2.821,-1.094,-2.298
N5,-0.908,1.778,-1.945,0.038,1.460,-0.226
H6,1.167,-0.256,1.946,-0.376,-1.006,-1.296
H7,-0.213,-1.178,1.420,-3.651,-5.311,0.116
H8,-0.219,0.674,1.444,0.686,-3.412,-0.494
H9,-0.467,-1.203,-1.457,0.440,0.390,0.236

C=C[C@@H](N/C=C/C#N)c1ccc(C)cc1

Energy above the relaxed shape: 0.145 eV

atom,x (Å),y (Å),z (Å),Fx (eV/Å),Fy (eV/Å),Fz (eV/Å)
C1,-0.413,3.420,1.705,-0.014,-0.058,0.023
C2,-0.476,2.091,1.739,0.020,0.043,-0.011
C3,0.489,1.194,1.016,0.006,0.005,-0.009
N4,1.248,0.441,2.002,0.004,0.002,-0.003
C5,2.376,-0.246,1.661,-0.018,0.006,0.040
C6,2.787,-0.524,0.406,-0.003,0.001,-0.023
C7,3.970,-1.285,0.202,0.023,-0.008,-0.005
N8,4.937,-1.901,0.022,-0.008,0.002,0.002
C9,-0.262,0.287,0.059,-0.022,-0.035,-0.024
C10,-0.504,0.714,-1.244,0.018,0.012,0.046
C11,-1.221,-0.083,-2.127,-0.011,0.010,-0.014
C12,-1.716,-1.325,-1.732,0.073,-0.015,0.020
C13,-2.510,-2.178,-2.680,3.344,-0.736,-0.265
C14,-1.468,-1.745,-0.426,-0.014,-0.016,0.006
C15,-0.751,-0.952,0.462,0.011,0.036,-0.008
H16,0.361,3.930,1.147,0.013,0.009,-0.016
H17,-1.134,4.029,2.228,-0.008,0.009,-0.002
H18,-1.261,1.588,2.294,-0.010,-0.002,0.008
H19,1.173,1.818,0.428,0.001,0.003,0.006
H20,1.233,0.816,2.934,0.001,0.000,0.001
H21,2.954,-0.603,2.502,0.001,0.002,-0.008
H22,2.237,-0.214,-0.469,0.000,-0.004,0.000
H23,-0.122,1.673,-1.572,-0.002,-0.002,0.000
H24,-1.390,0.260,-3.139,0.002,-0.002,-0.003
H25,-2.201,-2.010,-3.711,0.070,-0.020,0.005
H26,-2.385,-3.234,-2.455,0.072,-0.035,-0.004
H27,-3.489,-1.965,-2.617,-3.560,0.786,0.247
H28,-1.830,-2.713,-0.102,0.009,0.011,-0.008
H29,-0.548,-1.304,1.464,-0.001,-0.005,0.001